Geometry and vibrations, calculated (isolated molecules, Å, at the energy minimum)

N/C=C/c1cccc(-c2ccccc2)c1, C14H13N:

Frequencies (harmonic, cm-1): 44, 68, 73, 96, 145, 152, 266, 280, 295, 347, 375, 385, 413, 425, 470, 525, 601, 623, 627, 633, 638, 709, 712, 742, 768, 803, 836, 860, 906, 910, 917, 938, 964, 990, 990, 1005, 1013, 1018, 1046, 1070, 1087, 1100, 1112, 1172, 1186, 1196, 1202, 1241, 1294, 1311, 1326, 1337, 1347, 1357, 1389, 1452, 1487, 1516, 1539, 1618, 1630, 1647, 1654, 1656, 1720, 3142, 3172, 3175, 3177, 3180, 3184, 3185, 3190, 3197, 3200, 3208, 3564, 3673
Zero-point energy: 607.1 kJ/mol
Entropy at 298.15 K (vibrations below 60 cm^-1 counted as 60): 470.7 J/(mol K)
Rotational constants (GHz): 1.077, 0.321, 0.257

28
C14H13N
H 1.81 0.79 5.13
C 0.36 1.14 2.08
C -2.03 -0.28 -2.49
H -0.03 2.00 4.01
C -0.67 -0.17 -1.96
C 0.59 1.33 3.44
H 0.23 -0.41 -3.90
H -2.15 -0.12 -3.56
C 1.16 0.28 1.33
H -0.44 1.69 1.60
H -4.51 -0.61 -3.23
H -1.22 0.12 0.09
H -5.01 -1.30 -1.79
C -0.40 0.02 -0.60
N -4.42 -0.61 -2.22
H 3.23 -0.75 3.81
C 1.97 -0.03 -1.01
H 2.55 -0.27 -3.06
C 0.42 -0.27 -2.84
C 1.63 0.65 4.07
H -3.02 -0.82 -0.70
C 1.72 -0.20 -2.37
C 0.91 0.08 -0.11
C -3.11 -0.60 -1.76
C 2.20 -0.40 1.97
C 2.43 -0.22 3.33
H 2.81 -1.09 1.41
H 2.99 0.05 -0.65

N/C=C\c1cccc(-c2ccccc2)c1, C14H13N:

Frequencies (harmonic, cm-1): 45, 62, 75, 104, 145, 185, 268, 283, 316, 376, 388, 413, 442, 474, 500, 536, 614, 623, 632, 656, 694, 711, 722, 742, 743, 774, 820, 860, 893, 921, 934, 949, 960, 990, 994, 1005, 1012, 1018, 1044, 1059, 1076, 1100, 1113, 1172, 1180, 1188, 1202, 1214, 1290, 1309, 1320, 1333, 1348, 1358, 1449, 1454, 1486, 1518, 1538, 1618, 1630, 1646, 1654, 1656, 1710, 3174, 3177, 3177, 3180, 3186, 3187, 3191, 3197, 3198, 3200, 3208, 3554, 3667
Zero-point energy: 609.1 kJ/mol
Entropy at 298.15 K (vibrations below 60 cm^-1 counted as 60): 464.6 J/(mol K)
Rotational constants (GHz): 1.062, 0.364, 0.290

28
C14H13N
H -0.75 2.88 0.07
C 1.81 0.31 -1.32
C 2.80 -0.63 -1.85
C 1.08 2.60 -1.01
H 3.35 -0.31 -2.73
C 0.67 -0.11 -0.63
H 3.25 -3.09 0.23
C -0.26 0.80 -0.11
H 0.48 -1.17 -0.51
C -2.15 -0.81 0.20
H -1.36 1.86 2.11
C -3.01 0.54 2.46
C 1.99 1.68 -1.51
C -3.70 -0.59 2.03
N 2.62 -2.44 -0.21
C -1.45 0.32 0.62
C -3.26 -1.26 0.89
H -3.34 1.07 3.34
H -1.83 -1.33 -0.70
H 2.86 2.03 -2.06
H -4.57 -0.94 2.57
H 2.18 -1.83 0.45
C -1.90 0.99 1.76
C 3.16 -1.82 -1.33
H 3.92 -2.40 -1.84
H 1.24 3.66 -1.17
H -3.79 -2.14 0.54
C -0.04 2.16 -0.30

COC(=O)c1cncc(Cl)n1, C6H5ClN2O2:

Frequencies (harmonic, cm-1): 36, 106, 120, 155, 174, 206, 274, 344, 359, 415, 454, 521, 531, 651, 742, 785, 798, 897, 923, 981, 1014, 1027, 1156, 1186, 1189, 1199, 1215, 1232, 1349, 1434, 1452, 1485, 1498, 1506, 1572, 1608, 1780, 3069, 3152, 3190, 3202, 3222
Zero-point energy: 288.4 kJ/mol
Entropy at 298.15 K (vibrations below 60 cm^-1 counted as 60): 414.1 J/(mol K)
Rotational constants (GHz): 1.799, 0.590, 0.446

16
C6H5ClN2O2
Cl -2.07 3.31 -0.37
O -0.96 -1.61 -0.13
C 0.33 0.35 0.05
O 1.25 -1.83 0.21
H 2.45 0.38 0.39
H 0.63 4.08 0.07
C 1.56 0.97 0.24
C -1.05 -3.04 -0.14
C -0.66 2.36 -0.13
H -0.71 -3.44 0.82
C 0.57 3.00 0.06
N -0.79 1.05 -0.14
H -2.09 -3.26 -0.30
C 0.27 -1.15 0.05
N 1.68 2.30 0.25
H -0.43 -3.45 -0.93